Calculated molecules in contact (gas phase, best geometry found, against the relaxed molecules far apart, from a machine-learned potential, ±0.4 kJ/mol)

| pair | binding energy (kJ/mol) |
| --- | --- |
| dimethyl sulfoxide, CS(C)=O with nitromethane, C[N+](=O)[O-] | 38 |
| CCC1CCC1 with aniline, Nc1ccccc1 | 14 |